Tautomers, computed (isolated molecules, 298.15 K, ±0.3 to 0.8 kcal/mol)

tautomer A: tautomer B; ΔH (A to B) (kcal/mol); ΔG (A to B) (kcal/mol)
- C=C(O)CC(C)OP(=O)(OC)OC: COP(=O)(OC)OC(C)CC(C)=O; -12.0; -13.0
- COP(=O)(OC)OC(C)C=C(C)O: COP(=O)(OC)OC(C)CC(C)=O; -5.6; -6.4
- C=C(O)OCOc1ccccc1: CC(=O)OCOc1ccccc1; -25.3; -26.0
- COc1nncn1C=C=O: COc1nncn1C#CO; 30.0; 29.5
- O=C1CN=C(F)O1: Oc1cnc(F)o1; 16.7; 16.4
- N=C(O)COC(S)=CC(N)=O: NC(=O)COC(=S)CC(N)=O; -22.2; -21.5
- NC(=O)COC(=S)C=C(N)O: NC(=O)COC(=S)CC(N)=O; -9.9; -8.7
- N=C(O)COC(=S)CC(N)=O: NC(=O)COC(=S)CC(N)=O; -14.5; -14.7
- N=C(O)CC(=S)OC=C(N)O: NC(=O)COC(=S)CC(N)=O; -39.1; -38.9
- N=C(O)c1ccc2cc(-c3ccccc3)oc2c1: NC(=O)c1ccc2cc(-c3ccccc3)oc2c1; -11.3; -11.6